# Bond dissociation enthalpies of COC(=O)CC(O)COO, calculated (gas phase, 298.15 K, some bonds left out, machine-learned potential, ±0.5 kcal/mol)

bond  radicals formed                             bond dissociation enthalpy (kcal/mol)
C-O   methyl radical ([CH3]) + [O]C(=O)CC(O)COO   89.5
C-O   methoxy radical (C[O]) + O=[C]CC(O)COO      101.7
C-C   CO[C]=O + [CH2]C(O)COO                      95.4
C-C   [CH2]C(=O)OC + O[CH]COO                     84.1
C-O   COC(=O)C[CH]COO + hydroxyl radical ([OH])   94.4
C-O   [CH2]C(O)CC(=O)OC + [O]O                    70.9
O-O   COC(=O)CC(O)C[O] + hydroxyl radical ([OH])  43.7
C-H   [CH2]OC(=O)CC(O)COO + hydrogen atom ([H])   99.7
C-H   COC(=O)[CH]C(O)COO + hydrogen atom ([H])    96.8
C-H   COC(=O)C[C](O)COO + hydrogen atom ([H])     94.6
O-H   COC(=O)CC([O])COO + hydrogen atom ([H])     104.9
O-H   COC(=O)CC(O)CO[O] + hydrogen atom ([H])     86.1